Acidities of CS(=O)(=O)OCC(N)=O (computed, isolated molecules, 298.15 K, machine-learned potential, ±2 kJ/mol)

ion formed	atom	deprotonation enthalpy (kJ/mol)
CS(=O)(=O)OCC([NH-])=O	N	1440.5
[CH2-]S(=O)(=O)OCC(N)=O	C	1470.4
CS(=O)(=O)O[CH-]C(N)=O	C	1494.7